Molecules relaxed and distorted, calculated positions (Å). Atoms in the order of the SMILES, hydrogens last

## NC[C@](N)(O)CCO

0.36 eV higher:
20
positions
N -2.61 0.31 0.26
C -1.48 -0.57 0.55
C -0.23 0.15 -0.04
N -0.02 1.30 0.90
O -0.41 0.56 -1.26
C 0.97 -0.85 0.06
C 2.24 -0.27 -0.54
O 2.18 -0.13 -1.94
H -3.49 -0.16 0.38
H -2.58 1.11 0.88
H -1.37 -0.83 1.61
H -1.62 -1.50 -0.01
H 0.65 1.91 0.46
H 0.35 1.04 1.81
H -1.34 0.85 -1.28
H 0.70 -1.74 -0.50
H 1.17 -1.15 1.09
H 2.49 0.68 -0.06
H 3.08 -0.95 -0.34
H 1.32 0.27 -2.14

Relaxed:
20
positions
N -2.61 0.31 0.26
C -1.48 -0.57 0.55
C -0.21 0.11 0.07
N -0.02 1.30 0.90
O -0.41 0.56 -1.26
C 0.97 -0.85 0.06
C 2.24 -0.27 -0.54
O 2.18 -0.13 -1.94
H -3.49 -0.16 0.38
H -2.58 1.11 0.88
H -1.37 -0.83 1.61
H -1.62 -1.50 -0.01
H 0.65 1.91 0.46
H 0.35 1.04 1.81
H -1.34 0.85 -1.28
H 0.70 -1.74 -0.50
H 1.17 -1.15 1.09
H 2.49 0.68 -0.06
H 3.08 -0.95 -0.34
H 1.32 0.27 -2.14

## N=C(CC1CCC1)OCCCl

Relaxed:
25
positions
N 1.56 0.54 2.04
C 0.49 0.57 1.35
C -0.64 -0.41 1.33
C -0.67 -1.24 0.06
C -1.80 -2.27 -0.11
C -1.81 -1.93 -1.62
C -1.12 -0.60 -1.27
O 0.28 1.55 0.45
C 1.31 2.54 0.33
C 2.49 2.04 -0.47
Cl 2.04 1.65 -2.15
H 1.53 -0.26 2.67
H -1.58 0.14 1.42
H -0.56 -1.06 2.20
H 0.30 -1.73 -0.08
H -1.61 -3.30 0.19
H -2.71 -1.92 0.37
H -2.77 -1.89 -2.12
H -1.15 -2.59 -2.17
H -0.36 -0.21 -1.94
H -1.85 0.19 -1.08
H 0.84 3.38 -0.17
H 1.66 2.83 1.32
H 3.25 2.82 -0.52
H 2.91 1.15 -0.03

2.56 eV higher:
25
positions
N 1.51 0.57 2.04
C 0.53 0.59 1.38
C -0.66 -0.40 1.32
C -0.54 -1.23 0.09
C -1.84 -2.31 -0.08
C -1.83 -1.92 -1.64
C -1.17 -0.54 -1.28
O 0.22 1.50 0.42
C 1.26 2.55 0.37
C 2.49 2.03 -0.46
Cl 2.06 1.66 -2.21
H 1.50 -0.26 2.67
H -1.55 0.10 1.43
H -0.57 -1.03 2.14
H 0.27 -1.66 -0.08
H -1.67 -3.26 0.17
H -2.71 -1.86 0.47
H -2.79 -1.91 -2.14
H -1.09 -2.61 -2.17
H -0.38 -0.21 -1.95
H -1.78 0.16 -1.06
H 0.80 3.37 -0.16
H 1.65 2.86 1.33
H 3.28 2.85 -0.50
H 2.87 1.16 0.04